Calculated electron affinities of radicals (isolated molecules, 298.15 K, from a machine-learned potential, ±0.02 eV)

| radical | anion | electron affinity (eV) |
| --- | --- | --- |
| C=Cc1ccc2nc([NH])[nH]c2c1 | C=Cc1ccc2nc([NH-])[nH]c2c1 | 2.339 |
| C=Cc1ccc2c(c1)[N]C(N)=N2 | C=Cc1ccc2nc(N)[n-]c2c1 | 2.686 |
| C=Cc1ccc2c(c1)[N]C(C1CC1)=N2 | C=Cc1ccc2nc(C3CC3)[n-]c2c1 | 3.032 |
| C=CC1=Nc2ccc(C=C)cc2[N]1 | C=Cc1ccc2nc(C=C)[n-]c2c1 | 3.106 |
| C=Cc1ccc2c(c1)[N]C(C)=N2 | C=Cc1ccc2nc(C)[n-]c2c1 | 3.154 |
| C=Cc1ccc2c(c1)[N]C(CN)=N2 | C=Cc1ccc2nc(CN)[n-]c2c1 | 3.187 |
| C=Cc1ccc2c(c1)[N]C(F)=N2 | C=Cc1ccc2nc(F)[n-]c2c1 | 3.352 |